**Conformers of CN(C)c1cc([Si](C)(C)C)cc2c(CSc3c[nH]nn3)cccc12 (calculated, isolated molecules, atoms numbered as in the SMILES, hydrogens last, from a machine-learned potential, ±0.1 kcal/mol)**

conformer: shape | ΔE (kcal/mol)
1: C1-N2-C4-C5 -19°; C5-C6-Si7-C8 63°; C12-C13-C14-S15 96°; C13-C14-S15-C16 -56°; C14-S15-C16-C17 86° | 0.00
2: C1-N2-C4-C5 -108°; C5-C6-Si7-C8 62°; C12-C13-C14-S15 92°; C13-C14-S15-C16 -60°; C14-S15-C16-C17 90° | 0.27
3: C1-N2-C4-C5 108°; C5-C6-Si7-C8 -9°; C12-C13-C14-S15 97°; C13-C14-S15-C16 -48°; C14-S15-C16-C17 83° | 1.93
4: C1-N2-C4-C5 108°; C5-C6-Si7-C8 -179°; C12-C13-C14-S15 80°; C13-C14-S15-C16 -172°; C14-S15-C16-C17 159° | 3.84